Effects of one substituent (computed, gas phase, 298.15 K, ±2 kJ/mol):

Bond dissociation enthalpy:

| substituent | molecule | product | bond dissociation enthalpy (kJ/mol) |
| --- | --- | --- | --- |
| trimethylsilyl | C[Si](C)(C)C(O)CCF | C[Si](C)(C)C([O])CCF + [H] | 395.1 |
| H | OCCCF | [O]CCCF + [H] | 439.8 |
| tert-butyl | CC(C)(C)C(O)CCF | CC(C)(C)C([O])CCF + [H] | 440.9 |
| fluoro | OC(F)CCF | [O]C(F)CCF + [H] | 442.8 |
| methoxy | COC(O)CCF | COC([O])CCF + [H] | 445.0 |
| hydroxy | OC(O)CCF | [O]C(O)CCF + [H] | 445.2 |
| vinyl | C=CC(O)CCF | C=CC([O])CCF + [H] | 446.9 |
| 4-chlorophenyl | OC(CCF)c1ccc(Cl)cc1 | [O]C(CCF)c1ccc(Cl)cc1 + [H] | 447.3 |
| phenoxy | OC(CCF)Oc1ccccc1 | [O]C(CCF)Oc1ccccc1 + [H] | 447.9 |
| cyanomethyl | N#CCC(O)CCF | N#CCC([O])CCF + [H] | 452.1 |

| substituent | molecule | product | bond dissociation enthalpy (kJ/mol) |
| --- | --- | --- | --- |
| amino | Nc1ccc2nc(N)[nH]c2c1 | NC1=Nc2ccc(N)cc2[N]1 + [H] | 339.7 |
| hydroxy | Nc1nc2ccc(O)cc2[nH]1 | NC1=Nc2ccc(O)cc2[N]1 + [H] | 349.0 |
| methyl | Cc1ccc2nc(N)[nH]c2c1 | Cc1ccc2c(c1)[N]C(N)=N2 + [H] | 357.9 |
| acetamido | CC(=O)Nc1ccc2nc(N)[nH]c2c1 | CC(=O)Nc1ccc2c(c1)[N]C(N)=N2 + [H] | 358.5 |
| tert-butyl | CC(C)(C)c1ccc2nc(N)[nH]c2c1 | CC(C)(C)c1ccc2c(c1)[N]C(N)=N2 + [H] | 358.6 |
| isopropyl | CC(C)c1ccc2nc(N)[nH]c2c1 | CC(C)c1ccc2c(c1)[N]C(N)=N2 + [H] | 359.1 |
| fluoro | Nc1nc2ccc(F)cc2[nH]1 | NC1=Nc2ccc(F)cc2[N]1 + [H] | 359.6 |
| aminomethyl | NCc1ccc2nc(N)[nH]c2c1 | NCc1ccc2c(c1)[N]C(N)=N2 + [H] | 360.2 |
| acetoxy | CC(=O)Oc1ccc2nc(N)[nH]c2c1 | CC(=O)Oc1ccc2c(c1)[N]C(N)=N2 + [H] | 360.9 |
| chloro | Nc1nc2ccc(Cl)cc2[nH]1 | NC1=Nc2ccc(Cl)cc2[N]1 + [H] | 362.5 |
| bromo | Nc1nc2ccc(Br)cc2[nH]1 | NC1=Nc2ccc(Br)cc2[N]1 + [H] | 363.5 |
| H | Nc1nc2ccccc2[nH]1 | NC1=Nc2ccccc2[N]1 + [H] | 364.5 |
| hydroxymethyl | Nc1nc2ccc(CO)cc2[nH]1 | NC1=Nc2ccc(CO)cc2[N]1 + [H] | 365.1 |
| acetyl | CC(=O)c1ccc2nc(N)[nH]c2c1 | CC(=O)c1ccc2c(c1)[N]C(N)=N2 + [H] | 369.0 |
| trifluoromethyl | Nc1nc2ccc(C(F)(F)F)cc2[nH]1 | NC1=Nc2ccc(C(F)(F)F)cc2[N]1 + [H] | 370.0 |
| formyl | Nc1nc2ccc(C=O)cc2[nH]1 | NC1=Nc2ccc(C=O)cc2[N]1 + [H] | 370.1 |
| methoxycarbonyl | COC(=O)c1ccc2nc(N)[nH]c2c1 | COC(=O)c1ccc2c(c1)[N]C(N)=N2 + [H] | 370.2 |
| carboxy | Nc1nc2ccc(C(=O)O)cc2[nH]1 | NC1=Nc2ccc(C(=O)O)cc2[N]1 + [H] | 371.4 |
| cyano | N#Cc1ccc2nc(N)[nH]c2c1 | N#Cc1ccc2c(c1)[N]C(N)=N2 + [H] | 372.2 |
| nitro | Nc1nc2ccc([N+](=O)[O-])cc2[nH]1 | NC1=Nc2ccc([N+](=O)[O-])cc2[N]1 + [H] | 375.3 |

Deprotonation enthalpy:

| substituent | molecule | product | deprotonation enthalpy (kJ/mol) |
| --- | --- | --- | --- |
| nitro | CC(C)CC(C)C[N+](=O)[O-] | CC(C)CC(C)[CH-][N+](=O)[O-] | 1484.4 |
| acetyl | CC(=O)CC(C)CC(C)C | CC(=O)[CH-]C(C)CC(C)C | 1515.2 |
| formyl | CC(C)CC(C)CC=O | CC(C)CC(C)[CH-]C=O | 1517.4 |
| carboxy | CC(C)CC(C)CC(=O)O | CC(C)CC(C)[CH-]C(=O)O | 1533.8 |
| methylsulfonyl | CC(C)CC(C)CS(C)(=O)=O | CC(C)CC(C)[CH-]S(C)(=O)=O | 1537.0 |
| methoxycarbonyl | COC(=O)CC(C)CC(C)C | COC(=O)[CH-]C(C)CC(C)C | 1545.9 |
| cyano | CC(C)CC(C)CC#N | CC(C)CC(C)[CH-]C#N | 1559.0 |
| carbamoyl | CC(C)CC(C)CC(N)=O | CC(C)CC(C)[CH-]C(N)=O | 1563.3 |